## Electron affinities of radicals (calculated, isolated molecules, 298.15 K, ±2 kJ/mol)

| radical | anion | electron affinity (kJ/mol) |
| --- | --- | --- |
| CCC1C[C](S)C(=O)O1 | CCC1C[C-](S)C(=O)O1 | 172.1 |
| [NH]c1ccc([N+](=O)[O-])[nH]1 | [NH-]c1ccc([N+](=O)[O-])[nH]1 | 234.2 |
| NC1=CC=C([N+](=O)[O-])[N]1 | Nc1ccc([N+](=O)[O-])[n-]1 | 253.6 |
| CCC1CC([S])C(=O)O1 | CCC1CC([S-])C(=O)O1 | 260.1 |
| C#Cc1nc(CC)cc(S([CH2])(=O)=O)n1 | C#Cc1nc(CC)cc(S([CH2-])(=O)=O)n1 | 262.2 |
| [CH2]S(=O)(=O)c1cccc(S(=O)(=O)NCBr)c1 | [CH2-]S(=O)(=O)c1cccc(S(=O)(=O)NCBr)c1 | 264.9 |
| [C]#Cc1nc(CC)cc(S(C)(=O)=O)n1 | [C-]#Cc1nc(CC)cc(S(C)(=O)=O)n1 | 376.6 |